**Electron affinities of radicals, computed (gas phase, 298.15 K, ±2 kJ/mol)**

{"radical": "COC1=Cc2cccc(CN)c2[N]1", "anion": "COc1cc2cccc(CN)c2[n-]1", "electron_affinity_kj_per_mol": 235}